Enthalpies of isomers (calculated, isolated molecules, 298.15 K):

C14H20O2Si (±1.1 kJ/mol):

isomer: enthalpy above the lowest of these (kJ/mol)
- C[Si](C)(C)[C@@H]1COC(=O)[C@H]1Cc1ccccc1: 0
- C[Si](C)(C)[C@@H]1COC(=O)[C@@H]1Cc1ccccc1: 13

C12H13NO6S (±1.3 kJ/mol):

- CC(=O)N[C@@H]1O[C@@H]1S(=O)(=O)CC(=O)Oc1ccccc1: 0
- CC(=O)N[C@@H]1O[C@H]1S(=O)(=O)CC(=O)Oc1ccccc1: 8

C11H16BrN3O4S2 (±1.3 kJ/mol):

- COC(=O)[C@@H]1CCC[C@@H](NS(=O)(=O)c2nnc(Br)s2)CC1: 0
- COC(=O)[C@@H]1CCC[C@H](NS(=O)(=O)c2nnc(Br)s2)CC1: 1

C11H18N2O2 (±3 kJ/mol):

- CC(=O)N[C@@H]1CC[C@H]2CNC[C@@]2(C=O)C1: 0
- COc1[nH]ccc1N(C(C)=O)C(C)(C)C: 66
- N#C[C@@H]1CCC[C@@H](NC[C@@H]2CCCO2)O1: 108
- CN(C)c1ccn(C[C@@H]2CCOCO2)c1: 164

C11H19N (±2 kJ/mol):

- C1CN[C@@H]2[C@@H](C1)C[C@H]1CCC[C@H]12: 0
- C1C[C@@H]2CCN[C@H]3CCC[C@@]23C1: 3
- CC[C@@H]1CCCCCC[C@H]1C#N: 32
- C1C[C@@H]2CN[C@@H]3CC[C@@H]3C[C@@H]2C1: 95

C12H12F3N (±1.1 kJ/mol):

- CC/C=C/C=N/c1ccc(C(F)(F)F)cc1: 0
- CC/C=C\C=N\c1ccc(C(F)(F)F)cc1: 3
- CC/C=C/C=N\c1ccc(C(F)(F)F)cc1: 4
- CC/C=C\C=N/c1ccc(C(F)(F)F)cc1: 13

C18H22NOP (±1.3 kJ/mol):

- CP(C)c1ccc(/N=C/[C@@H]2CCCCO2)c2ccccc12: 0
- CP(C)c1ccc(/N=C\[C@@H]2CCCCO2)c2ccccc12: 8

C9H16N2O2S2 (±1 kJ/mol):

- NC(=O)[C@@H]1CC[C@@]2(NO)SCSC[C@@H]2C1: 0
- NC(=O)[C@@H]1CC[C@]2(NO)SCSC[C@H]2C1: 2
- NC(=O)[C@@H]1CC[C@]2(NO)SCSC[C@@H]2C1: 3
- NC(=O)[C@@H]1CC[C@@]2(NO)SCSC[C@H]2C1: 14